**Computed reaction thermochemistry (isolated molecules, 298.15 K, machine-learned potential, ±3 kJ/mol)**

reaction: type | ΔH (kJ/mol) | ΔG (kJ/mol) | log10 K
N#CCc1cccc2ccccc12 + O ⇌ NC(=O)Cc1cccc2ccccc12: addition of water to the C≡N bond | -80 | -33 | 5.7